**Conformers of COc1ccnc(/C=N\[C@@]2(N)C[C@@H](NO)OCO2)n1 (computed, isolated molecules, atoms numbered as in the SMILES, hydrogens last, from a machine-learned potential, ±0.4 kJ/mol)**

conformer  shape                                                                                                                                                                                                ΔE (kJ/mol)
1          C1-O2-C3-C4 -178°; N6-C7-C8-N9 133°; C8-N9-C10-N11 84°; N9-C10-N11-H26 64°; C12-C13-N14-O15 61°; N9 on C10 equatorial; N11 on C10 axial; N14 on C13 equatorial; hydrogen bond N11-H···N19 2.23 Å     0.00
2          C1-O2-C3-C4 -180°; N6-C7-C8-N9 66°; C8-N9-C10-N11 149°; N9-C10-N11-H26 56°; C12-C13-N14-O15 -177°; N9 on C10 equatorial; N11 on C10 axial; N14 on C13 equatorial                                     0.31
3          C1-O2-C3-C4 -177°; N6-C7-C8-N9 137°; C8-N9-C10-N11 82°; N9-C10-N11-H26 -54°; C12-C13-N14-O15 -162°; N9 on C10 equatorial; N11 on C10 axial; N14 on C13 equatorial; hydrogen bond N11-H···N19 2.20 Å  2.26
4          C1-O2-C3-C4 -178°; N6-C7-C8-N9 135°; C8-N9-C10-N11 83°; N9-C10-N11-H26 68°; C12-C13-N14-O15 -80°; N9 on C10 equatorial; N11 on C10 axial; N14 on C13 equatorial; hydrogen bond N11-H···N19 2.22 Å    6.62
5          C1-O2-C3-C4 175°; N6-C7-C8-N9 -129°; C8-N9-C10-N11 149°; N9-C10-N11-H26 -44°; C12-C13-N14-O15 58°; N9 on C10 equatorial; N11 on C10 axial; N14 on C13 equatorial                                     10.08